# Calculated bond lengths and angles (isolated molecules, atoms numbered as in the SMILES, hydrogens last)

## CC(=O)c1c([N+](=O)[O-])cnnc1/C(=N\c1ccccc1F)[N+](=O)[O-]

| bond | length (Å) |
| --- | --- |
| C1-C2 | 1.501 |
| C2=O3 | 1.208 |
| C2-C4 | 1.514 |
| C4:C5 | 1.372 |
| C5-N6 | 1.465 |
| N6=O7 | 1.219 |
| N6-O8 | 1.222 |
| C5:C9 | 1.392 |
| C9:N10 | 1.325 |
| N10:N11 | 1.332 |
| N11:C12 | 1.328 |
| C12-C13 | 1.488 |
| C13=N14 | 1.252 |
| N14-C15 | 1.403 |
| C15:C16 | 1.395 |
| C16:C17 | 1.386 |
| C17:C18 | 1.391 |
| C18:C19 | 1.390 |
| C19:C20 | 1.380 |
| C20-F21 | 1.343 |
| C13-N22 | 1.505 |
| N22=O23 | 1.206 |
| N22-O24 | 1.230 |
| C12:C4 | 1.407 |
| C20:C15 | 1.394 |

| angle | value (degrees) |
| --- | --- |
| C1-C2-O3 | 123.1 |
| C1-C2-C4 | 119.5 |
| O3-C2-C4 | 117.2 |
| C2-C4-C5 | 126.7 |
| C2-C4-C12 | 119.5 |
| C5-C4-C12 | 113.8 |
| C4-C5-N6 | 121.3 |
| C4-C5-C9 | 120.3 |
| N6-C5-C9 | 118.3 |
| C5-N6-O7 | 117.1 |
| C5-N6-O8 | 116.8 |
| O7-N6-O8 | 126.1 |
| C5-C9-N10 | 122.3 |
| C9-N10-N11 | 119.0 |

## [SiH3][C@H]1C[C@H]1CCl

| bond | length (Å) |
| --- | --- |
| Si1-C2 | 1.855 |
| C2-C3 | 1.517 |
| C3-C4 | 1.499 |
| C4-C5 | 1.494 |
| C5-Cl6 | 1.794 |
| C4-C2 | 1.511 |

| angle | value (degrees) |
| --- | --- |
| Si1-C2-C3 | 120.9 |
| Si1-C2-C4 | 124.4 |
| C3-C2-C4 | 59.3 |
| C2-C3-C4 | 60.1 |
| C3-C4-C5 | 118.8 |
| C3-C4-C2 | 60.5 |
| C5-C4-C2 | 121.0 |
| C4-C5-Cl6 | 111.1 |